Computed heats of reaction (isolated molecules, 298.15 K, ±3 kJ/mol)

reaction: ΔH (kJ/mol)
CC(=O)OCC=C=O + ClCl = CC(=O)OC(Cl)C=C=O + Cl: -114.5
CC(C)(C)C(=C=O)Cc1ccc(N)cc1 + ClCl = CC(C)(C)C(=C=O)C(Cl)c1ccc(N)cc1 + Cl: -122.4